Bond dissociation enthalpies of CCC1C(=O)OCC1F (computed, isolated molecules, 298.15 K, ±0.02 eV):

bond  radicals formed                             bond dissociation enthalpy (eV)
C-C   [CH3] (methyl radical) + [CH2]C1C(=O)OCC1F  3.951
C-C   [CH2]C (ethyl radical) + O=C1[CH]C(F)CO1    3.794
C-F   CCC1[CH]COC1=O + [F] (fluorine atom)        4.870
C-H   [CH2]CC1C(=O)OCC1F + [H] (hydrogen atom)    4.418
C-H   C[CH]C1C(=O)OCC1F + [H] (hydrogen atom)     4.302
C-H   CC[C]1C(=O)OCC1F + [H] (hydrogen atom)      4.053
C-H   CCC1C(=O)O[CH]C1F + [H] (hydrogen atom)     4.206
C-H   CCC1[C](F)COC1=O + [H] (hydrogen atom)      4.386